# Conformers (calculated, gas phase, atoms numbered as in the SMILES, hydrogens last, machine-learned potential, ±0.4 kJ/mol)

## CC(C)(C)[C@@H]1CC[C@@H](N)CC1

conformer	shape	ΔE (kJ/mol)
1	C1-C2-C5-C6 63°; C7-C8-N9-H27 -178°; C2 on C5 equatorial; N9 on C8 equatorial	0.0
2	C1-C2-C5-C6 -59°; C7-C8-N9-H27 -56°; C2 on C5 equatorial; N9 on C8 equatorial	1.0
3	C1-C2-C5-C6 -167°; C7-C8-N9-H27 -52°	22.5
4	C1-C2-C5-C6 175°; C7-C8-N9-H27 -61°	24.5
5	C1-C2-C5-C6 -48°; C7-C8-N9-H27 63°	27.3

## CP(C)C[C@](N)(C#N)S(C)(=O)=O

conformer	shape	ΔE (kJ/mol)
1	C1-P2-C4-C5 -162°; P2-C4-C5-N6 62°; C4-C5-N6-H21 58°; C4-C5-S9-C10 173°	0.0
2	C1-P2-C4-C5 -90°; P2-C4-C5-N6 60°; C4-C5-N6-H21 177°; C4-C5-S9-C10 67°	4.4
3	C1-P2-C4-C5 167°; P2-C4-C5-N6 38°; C4-C5-N6-H21 170°; C4-C5-S9-C10 66°	5.1
4	C1-P2-C4-C5 -91°; P2-C4-C5-N6 61°; C4-C5-N6-H21 -172°; C4-C5-S9-C10 171°	6.5
5	C1-P2-C4-C5 -165°; P2-C4-C5-N6 61°; C4-C5-N6-H21 -55°; C4-C5-S9-C10 75°	8.3

## CC(C)(C)[C@H](F)Cc1ccc(Cl)cc1

conformer	shape	ΔE (kJ/mol)
1	C1-C2-C5-F6 -172°; C2-C5-C7-C8 -170°; C5-C7-C8-C9 -76°	0.0
2	C1-C2-C5-F6 -64°; C2-C5-C7-C8 59°; C5-C7-C8-C9 -116°	4.9
3	C1-C2-C5-F6 -56°; C2-C5-C7-C8 -78°; C5-C7-C8-C9 -58°	5.4

## CP(C)OC[C@H](CO)c1nc(S)cc(NN)c1C(=O)C=O

conformer	shape	ΔE (kJ/mol)
1	C1-P2-O4-C5 167°; P2-O4-C5-C6 -171°; O4-C5-C6-C7 -60°; C5-C6-C7-O8 74°; C6-C7-O8-H33 -49°; hydrogen bond O8-H···O4 1.98 Å; hydrogen bond N15-H···O19 1.90 Å	0.0
2	C1-P2-O4-C5 -109°; P2-O4-C5-C6 79°; O4-C5-C6-C7 164°; C5-C6-C7-O8 -54°; C6-C7-O8-H33 -40°; hydrogen bond O8-H···O19 2.08 Å; hydrogen bond N15-H···O21 1.97 Å	2.5
3	C1-P2-O4-C5 -126°; P2-O4-C5-C6 -127°; O4-C5-C6-C7 85°; C5-C6-C7-O8 -56°; C6-C7-O8-H33 -61°; hydrogen bond O8-H···N10 2.05 Å; hydrogen bond N15-H···O19 1.89 Å	4.6
4	C1-P2-O4-C5 -173°; P2-O4-C5-C6 -112°; O4-C5-C6-C7 -57°; C5-C6-C7-O8 75°; C6-C7-O8-H33 -53°; hydrogen bond O8-H···O4 1.99 Å	18.1
5	C1-P2-O4-C5 45°; P2-O4-C5-C6 161°; O4-C5-C6-C7 -56°; C5-C6-C7-O8 78°; C6-C7-O8-H33 -51°; hydrogen bond O8-H···O4 2.01 Å; hydrogen bond N16-H···O19 2.26 Å	21.6